Reaction enthalpies from bond strengths, calculated (gas phase, 298.15 K, bond dissociation enthalpies in kJ/mol, machine-learned potential, ±2 kJ/mol)

N#CCOC(=O)CBr + hydrogen sulfide (S) -> SCBr + N#CCOC=O; broken C-C in N#CCOC(=O)CBr 379, S-H in hydrogen sulfide (S) 380; formed C-S in SCBr 303, C-H in N#CCOC=O 421; ΔH 759 - 724 = 35 kJ/mol

N#CCOC(=O)CC#N + hydrogen peroxide (OO) -> N#CCO + N#CCC(=O)OO; broken C-O in N#CCOC(=O)CC#N 324, O-O in hydrogen peroxide (OO) 210; formed C-O in N#CCO 348, O-O in N#CCC(=O)OO 192; ΔH 534 - 540 = -6 kJ/mol

N#CCOC(=O)CN + hydrogen fluoride (F) -> NCF + N#CCOC=O; broken C-C in N#CCOC(=O)CN 371, F-H in hydrogen fluoride (F) 570; formed C-F in NCF 475, C-H in N#CCOC=O 421; ΔH 941 - 896 = 45 kJ/mol

NC(=O)CC(=O)OCO + chloromethane (CCl) -> COCOC(=O)CC(N)=O + hydrogen chloride (Cl); broken O-H in NC(=O)CC(=O)OCO 449, C-Cl in chloromethane (CCl) 350; formed O-C in COCOC(=O)CC(N)=O 346, H-Cl in hydrogen chloride (Cl) 431; ΔH 799 - 777 = 22 kJ/mol